A relaxed molecule, calculated positions (Å). Atoms in the order of the SMILES, hydrogens last

## CC#CCC(=O)/N=C\c1ccc(C(F)(F)F)cc1

{"atoms": ["C", "C", "C", "C", "C", "O", "N", "C", "C", "C", "C", "C", "C", "F", "F", "F", "C", "C", "H", "H", "H", "H", "H", "H", "H", "H", "H", "H"],
 "positions": [[0.78, 2.67, -0.08], [-0.2, 2.14, -1.03], [-1.02, 1.69, -1.79], [-2.02, 1.07, -2.66], [-2.06, -0.44, -2.45], [-3.06, -1.03, -2.13], [-0.88, -1.09, -2.82], [0.08, -1.43, -2.06], [0.24, -1.26, -0.61], [-0.83, -1.08, 0.28], [-0.58, -0.88, 1.63], [0.72, -0.86, 2.1], [1.0, -0.58, 3.55], [-0.06, -0.8, 4.32], [1.37, 0.69, 3.74], [2.0, -1.34, 4.02], [1.79, -1.05, 1.24], [1.55, -1.26, -0.11], [1.71, 2.9, -0.59], [0.98, 1.93, 0.7], [0.41, 3.57, 0.39], [-1.78, 1.26, -3.71], [-3.01, 1.45, -2.45], [0.93, -1.9, -2.56], [-1.84, -1.12, -0.08], [-1.41, -0.76, 2.31], [2.81, -1.05, 1.62], [2.37, -1.42, -0.79]]}